Enthalpies of homolysis, computed (isolated molecules, 298.15 K, ±0.02 eV):

C=NC(=O)CC(C)C

| bond | radicals formed | enthalpy of homolysis (eV) |
| --- | --- | --- |
| C-C | C=N[C]=O + [CH2]C(C)C | 3.074 |
| C-N | C=[N] + CC(C)C[C]=O | 3.202 |
| C-C | [CH2]C(=O)N=C + isopropyl radical (C[CH]C) | 3.610 |
| C-C | C=NC(=O)C[CH]C + methyl radical ([CH3]) | 3.857 |
| C-H | C=NC(=O)[CH]C(C)C + hydrogen atom ([H]) | 4.016 |
| C-H | C=NC(=O)C[C](C)C + hydrogen atom ([H]) | 4.205 |
| C-H | [CH]=NC(=O)CC(C)C + hydrogen atom ([H]) | 4.243 |
| C-H | [CH2]C(C)CC(=O)N=C + hydrogen atom ([H]) | 4.417 |

NCCOC=O

| bond | radicals formed | enthalpy of homolysis (eV) |
| --- | --- | --- |
| C-C | [CH2]N + [CH2]OC=O | 3.605 |
| C-N | amino radical ([NH2]) + [CH2]COC=O | 3.776 |
| C-H | N[CH]COC=O + hydrogen atom ([H]) | 3.865 |
| C-O | [CH2]CN + [O]C=O | 4.027 |
| C-H | NC[CH]OC=O + hydrogen atom ([H]) | 4.276 |
| C-H | NCCO[C]=O + hydrogen atom ([H]) | 4.288 |
| C-O | NCC[O] + formyl radical ([CH]=O) | 4.332 |
| N-H | [NH]CCOC=O + hydrogen atom ([H]) | 4.373 |

CN(CS)C(=O)CN

| bond | radicals formed | enthalpy of homolysis (eV) |
| --- | --- | --- |
| C-S | [CH2]N(C)C(=O)CN + sulfanyl radical ([SH]) | 2.955 |
| C-C | CN([C]=O)CS + [CH2]N | 3.467 |
| C-H | CN(CS)C(=O)[CH]N + hydrogen atom ([H]) | 3.496 |
| C-N | [CH2]C(=O)N(C)CS + amino radical ([NH2]) | 3.596 |
| C-N | C[N]C(=O)CN + [CH2]S | 3.677 |
| S-H | CN(C[S])C(=O)CN + hydrogen atom ([H]) | 3.831 |
| C-N | methyl radical ([CH3]) + NCC(=O)[N]CS | 3.881 |
| C-N | C[N]CS + NC[C]=O | 3.958 |
| C-H | [CH2]N(CS)C(=O)CN + hydrogen atom ([H]) | 4.052 |
| C-H | CN([CH]S)C(=O)CN + hydrogen atom ([H]) | 4.057 |
| N-H | CN(CS)C(=O)C[NH] + hydrogen atom ([H]) | 4.339 |